Geometry (calculated, isolated molecules, Å, at the energy minimum)

31
C10H16N2O3
C -0.1002 -0.9575 -0.2286
C -1.1920 -0.3046 -2.3327
N 0.7608 -0.3925 2.4053
H 0.5919 -2.9355 0.2048
C -1.0923 2.6341 -0.0770
H -0.0519 1.5085 2.1586
H -1.2253 0.2095 1.8833
H 1.2827 -2.4009 2.5842
C 0.8134 -1.9165 0.5254
H -0.4379 -2.1360 2.2567
H -0.1845 1.5749 -2.4610
H -0.1592 -2.1738 -1.9908
H 1.8612 -1.7211 0.2904
C 0.5777 -1.7908 2.0217
H -1.9344 1.7115 -2.2350
C 0.0971 0.5133 0.2257
H -2.1439 -0.6983 -1.9683
H -1.1276 -1.1914 0.0806
H -1.2020 -0.3700 -3.4206
H 2.0653 0.2909 1.5526
H 0.9069 -0.7771 -2.1322
N -0.8751 1.3471 -0.4915
C -0.0535 -1.1174 -1.7378
H -1.7471 3.1765 -0.7742
H 0.6956 -0.2771 3.4065
O 1.7604 1.6012 -1.1381
C -0.1813 0.5166 1.7443
C 1.5259 1.0200 -0.1103
O -0.6650 3.1568 0.9310
O 2.4807 0.7476 0.7720
C -1.0464 1.1519 -1.9449
SMILES: O=CN1CCC[C@H]2CCNC[C@@]21C(=O)O

26
C8H10N4O4
H -0.8207 -0.9777 -2.7360
H -2.3597 2.2270 5.2033
C 1.0668 -0.7929 -0.4055
N 0.6354 -0.7042 1.6539
C -0.2854 -0.0267 -2.7247
H 1.7713 0.6313 -2.7741
C -0.6663 0.7623 -1.4688
H -0.5703 0.5244 -3.6201
C 2.5235 -2.1422 -1.7891
H 0.7139 -0.8839 2.6378
O -1.2259 0.8420 1.6771
N -2.2479 1.7968 3.3796
O -2.8197 1.6025 4.6359
O 3.0442 -2.4302 -2.8465
C -0.2470 0.1178 1.0554
N 1.6292 -1.1196 -1.6363
C -0.0170 0.1004 -0.2983
H -0.3229 1.7951 -1.5657
O -0.6622 0.1868 3.7891
C 1.2122 -0.3087 -2.7758
H -2.9626 1.9750 2.6913
C -1.3183 0.8437 3.0322
H 2.7143 -2.6737 -0.8512
H 1.4881 -0.8625 -3.6686
N 1.4766 -1.2783 0.7563
H -1.7496 0.7956 -1.3513
SMILES: O=CN1CCCc2c1n[nH]c2OC(=O)NO